Electron affinities of radicals, calculated (isolated molecules, 298.15 K, from a machine-learned potential, ±2 kJ/mol):

| radical | anion | electron affinity (kJ/mol) |
| --- | --- | --- |
| CN(C)CC([NH])CO | CN(C)CC([NH-])CO | 137.3 |
| CN(C)CC(N)C[O] | CN(C)CC(N)C[O-] | 203.7 |
| Cc1ccc(C=CC(O)C[O])cc1 | Cc1ccc(C=CC(O)C[O-])cc1 | 253.6 |
| Cc1ccc(C=CC([O])CO)cc1 | Cc1ccc(C=CC([O-])CO)cc1 | 265.3 |